## Computed proton affinities (isolated molecules, 298.15 K, from a machine-learned potential, ±0.6 kcal/mol)

### C[Si](C)(C)c1nc(C(=O)c2cncnc2C(N)=O)ccc1C#N

ion formed	atom	proton affinity (kcal/mol)
C[Si](C)(C)c1[nH+]c(C(=O)c2cncnc2C(N)=O)ccc1C#N	N	226.1
C[Si](C)(C)c1nc(C(=O)c2cncnc2C(N)=[OH+])ccc1C#N	O	214.3
C[Si](C)(C)c1nc(C(=O)c2cnc[nH+]c2C(N)=O)ccc1C#N	N	213.5
C[Si](C)(C)c1nc(C(=O)c2c[nH+]cnc2C(N)=O)ccc1C#N	N	211.3
C[Si](C)(C)c1nc(C(=O)c2cncnc2C(N)=O)ccc1C#[NH+]	N	194.1

### C[Si](C)(C)c1nc(N)nnc1OB(O)O

ion formed	atom	proton affinity (kcal/mol)
C[Si](C)(C)c1nc(N)n[nH+]c1OB(O)O	N	222.1
C[Si](C)(C)c1nc(N)[nH+]nc1OB(O)O	N	221.9
C[Si](C)(C)c1[nH+]c(N)nnc1OB(O)O	N	214.7
C[Si](C)(C)c1nc([NH3+])nnc1OB(O)O	N	202.6
C[Si](C)(C)c1nc(N)nnc1[OH+]B(O)O	O	186.2

### C[Si](C)(C)c1ncc(C#N)c(NO)n1

ion formed	atom	proton affinity (kcal/mol)
C[Si](C)(C)c1nc(NO)c(C#N)c[nH+]1	N	223.8
C[Si](C)(C)c1ncc(C#N)c(NO)[nH+]1	N	219.2
C[Si](C)(C)c1ncc(C#[NH+])c(NO)n1	N	196.3
C[Si](C)(C)c1ncc(C#N)c([NH2+]O)n1	N	195.0